## Bond dissociation enthalpy by substituent (calculated, isolated molecules, 298.15 K, from a machine-learned potential, ±0.5 kcal/mol)

substituent	molecule	product	bond dissociation enthalpy (kcal/mol)
benzyl	O=[N+]([O-])c1ccc(Cc2ccccc2)nc1	O=[N+]([O-])c1[c]nc(Cc2ccccc2)cc1 + [H]	109.2
H	3-nitropyridine (O=[N+]([O-])c1cccnc1)	O=[N+]([O-])c1[c]nccc1 + [H]	109.3
ethynyl	C#Cc1ccc([N+](=O)[O-])cn1	C#Cc1ccc([N+](=O)[O-])[c]n1 + [H]	109.4
amino	Nc1ccc([N+](=O)[O-])cn1	Nc1ccc([N+](=O)[O-])[c]n1 + [H]	109.5
acetyl	CC(=O)c1ccc([N+](=O)[O-])cn1	CC(=O)c1ccc([N+](=O)[O-])[c]n1 + [H]	109.8
methoxy	COc1ccc([N+](=O)[O-])cn1	COc1ccc([N+](=O)[O-])[c]n1 + [H]	110.0
hydroxymethyl	O=[N+]([O-])c1ccc(CO)nc1	O=[N+]([O-])c1[c]nc(CO)cc1 + [H]	110.2
trifluoromethyl	O=[N+]([O-])c1ccc(C(F)(F)F)nc1	O=[N+]([O-])c1[c]nc(C(F)(F)F)cc1 + [H]	110.4

substituent	molecule	product	bond dissociation enthalpy (kcal/mol)
amino	NCc1cccc(C2CO2)c1	N[CH]c1cccc(C2CO2)c1 + [H]	80.2
acetamido	CC(=O)NCc1cccc(C2CO2)c1	CC(=O)N[CH]c1cccc(C2CO2)c1 + [H]	82.7
ethyl	CCCc1cccc(C2CO2)c1	CC[CH]c1cccc(C2CO2)c1 + [H]	88.2
chloromethyl	ClCCc1cccc(C2CO2)c1	ClC[CH]c1cccc(C2CO2)c1 + [H]	88.2
allyl	C=CCCc1cccc(C2CO2)c1	C=CC[CH]c1cccc(C2CO2)c1 + [H]	88.2
trimethylsilyl	C[Si](C)(C)Cc1cccc(C2CO2)c1	C[Si](C)(C)[CH]c1cccc(C2CO2)c1 + [H]	89.8
fluoromethyl	FCCc1cccc(C2CO2)c1	FC[CH]c1cccc(C2CO2)c1 + [H]	89.8
methylsulfonyl	CS(=O)(=O)Cc1cccc(C2CO2)c1	CS(=O)(=O)[CH]c1cccc(C2CO2)c1 + [H]	92.3